# Vibrations, calculated (isolated molecules, harmonic)

## C1CO[C@@H]2[C@@H](C1)CO[C@@H]1CCC[C@@H]21, C11H18O2

Vibrational wavenumbers, cm⁻¹: 71, 109, 118, 192, 205, 254, 303, 343, 370, 401, 414, 434, 478, 520, 556, 576, 634, 655, 771, 846, 854, 887, 899, 913, 923, 963, 969, 979, 1013, 1020, 1042, 1062, 1073, 1117, 1133, 1137, 1149, 1159, 1170, 1186, 1203, 1219, 1230, 1243, 1262, 1272, 1277, 1293, 1316, 1318, 1321, 1330, 1335, 1355, 1373, 1382, 1385, 1392, 1399, 1416, 1422, 1442, 1485, 1495, 1495, 1504, 1505, 1510, 1523, 2917, 2933, 2969, 2976, 3012, 3025, 3032, 3039, 3045, 3061, 3071, 3071, 3089, 3100, 3103, 3108, 3120, 3128
Zero-point energy: 176.4 kcal/mol
Entropy at 298.15 K (vibrations below 60 cm^-1 counted as 60): 424.3 J/(mol K)
Rotational constants (GHz): 1.542, 0.606, 0.457

## N[C@@H](CC(=O)O)c1ccc(F)cc1, C9H10FNO2

Vibrational wavenumbers, cm⁻¹: 31, 57, 63, 79, 176, 207, 224, 298, 357, 365, 408, 424, 431, 502, 523, 556, 569, 636, 646, 666, 737, 777, 833, 852, 853, 882, 906, 952, 961, 986, 1034, 1050, 1110, 1120, 1166, 1175, 1201, 1222, 1261, 1267, 1294, 1319, 1334, 1381, 1390, 1434, 1451, 1454, 1552, 1644, 1655, 1662, 1808, 2995, 3058, 3106, 3178, 3197, 3215, 3215, 3500, 3586, 3769
Zero-point energy: 114.0 kcal/mol
Entropy at 298.15 K (vibrations below 60 cm^-1 counted as 60): 455.0 J/(mol K)
Rotational constants (GHz): 2.249, 0.328, 0.324

## C=C/C=C/C=C\C=C\CC, C10H14

Vibrational wavenumbers, cm⁻¹: 38, 67, 80, 110, 150, 162, 201, 224, 236, 288, 374, 398, 463, 486, 508, 658, 666, 776, 795, 860, 882, 917, 921, 952, 964, 980, 1007, 1016, 1033, 1060, 1096, 1138, 1170, 1207, 1248, 1270, 1289, 1314, 1316, 1321, 1351, 1359, 1413, 1433, 1469, 1490, 1506, 1513, 1608, 1657, 1673, 1695, 3027, 3038, 3075, 3115, 3121, 3127, 3141, 3146, 3147, 3156, 3157, 3165, 3172, 3244
Zero-point energy: 131.0 kcal/mol
Entropy at 298.15 K (vibrations below 60 cm^-1 counted as 60): 447.8 J/(mol K)
Rotational constants (GHz): 3.804, 0.358, 0.335

## CN[C@@H](OCCC(C)=O)[C@H](C)c1[nH]nc(OC)c1O[C@@H](C)Cl, C14H24ClN3O4

Vibrational wavenumbers, cm⁻¹: 17, 30, 33, 42, 48, 64, 74, 77, 82, 95, 108, 113, 126, 134, 171, 180, 191, 203, 216, 228, 237, 250, 263, 289, 301, 314, 328, 358, 384, 390, 421, 440, 452, 476, 501, 536, 602, 607, 614, 637, 656, 688, 712, 740, 752, 770, 783, 797, 836, 908, 939, 942, 968, 977, 1003, 1012, 1036, 1042, 1058, 1082, 1114, 1117, 1134, 1143, 1149, 1155, 1157, 1174, 1180, 1186, 1200, 1223, 1232, 1246, 1258, 1301, 1305, 1308, 1343, 1358, 1376, 1382, 1391, 1393, 1406, 1416, 1419, 1427, 1447, 1456, 1463, 1464, 1467, 1484, 1490, 1493, 1493, 1495, 1502, 1504, 1504, 1510, 1512, 1528, 1546, 1580, 1654, 1770, 2991, 3003, 3028, 3039, 3043, 3046, 3058, 3060, 3067, 3070, 3079, 3105, 3113, 3116, 3121, 3126, 3128, 3137, 3144, 3158, 3162, 3167, 3535, 3633
Zero-point energy: 242.0 kcal/mol
Entropy at 298.15 K (vibrations below 60 cm^-1 counted as 60): 711.2 J/(mol K)
Rotational constants (GHz): 0.285, 0.235, 0.166

## O/C=C(\O)C[SiH3], C3H8O2Si

Vibrational wavenumbers, cm⁻¹: 54, 106, 142, 208, 259, 298, 372, 518, 529, 547, 596, 703, 730, 776, 856, 912, 945, 964, 971, 1101, 1156, 1189, 1227, 1233, 1376, 1403, 1448, 1761, 2246, 2254, 2275, 3036, 3100, 3219, 3769, 3856
Zero-point energy: 66.0 kcal/mol
Entropy at 298.15 K (vibrations below 60 cm^-1 counted as 60): 369.3 J/(mol K)
Rotational constants (GHz): 6.795, 1.386, 1.286

## CC(=O)N/C=C/C=C/Cc1ccccc1, C13H15NO

Vibrational wavenumbers, cm⁻¹: 17, 20, 33, 42, 71, 75, 138, 159, 194, 215, 255, 300, 351, 375, 393, 410, 466, 507, 516, 553, 593, 620, 628, 649, 710, 759, 789, 841, 860, 870, 921, 929, 954, 967, 988, 1005, 1007, 1008, 1019, 1050, 1058, 1084, 1099, 1163, 1173, 1188, 1198, 1220, 1225, 1244, 1283, 1307, 1313, 1326, 1339, 1362, 1368, 1407, 1478, 1480, 1489, 1496, 1532, 1533, 1633, 1653, 1684, 1718, 1764, 3030, 3057, 3076, 3135, 3136, 3139, 3145, 3158, 3170, 3173, 3185, 3194, 3206, 3217, 3650
Zero-point energy: 156.9 kcal/mol
Entropy at 298.15 K (vibrations below 60 cm^-1 counted as 60): 523.5 J/(mol K)
Rotational constants (GHz): 1.937, 0.156, 0.151